## Conformers, calculated (isolated molecules, atoms numbered as in the SMILES, hydrogens last, ±0.1 kcal/mol)

### C#Cc1ncnnc1/N=C/c1cccnn1

conformer: shape | ΔE (kcal/mol)
- 1: N7-C8-N9-C10 -37°; N9-C10-C11-C12 0° | 0.00
- 2: N7-C8-N9-C10 38°; N9-C10-C11-C12 175° | 5.22

### C#Cc1nn(C)nc1S

- 1: N7-C8-S9-H14 -179° | 0.00
- 2: N7-C8-S9-H14 -1° | 0.65

### C#Cc1nn[nH]c1/C(=C/[C@]12NC[C@@H]1CNC[C@H]2P(C)C)OC

- 1: N6-C7-C8-C9 -166°; C8-C9-C10-N11 -34°; C16-C17-P18-C19 -166°; C7-C8-O21-C22 86° | 0.00
- 2: N6-C7-C8-C9 39°; C8-C9-C10-N11 -63°; C16-C17-P18-C19 -165°; C7-C8-O21-C22 47° | 0.36
- 3: N6-C7-C8-C9 151°; C8-C9-C10-N11 -75°; C16-C17-P18-C19 -166°; C7-C8-O21-C22 -69° | 0.69
- 4: N6-C7-C8-C9 -34°; C8-C9-C10-N11 -35°; C16-C17-P18-C19 -167°; C7-C8-O21-C22 -55° | 1.82

### C#Cc1nn[nH]c1/C(=C\[C@]12NC[C@@H]1CNC[C@H]2P(C)C)OC

- 1: N6-C7-C8-C9 39°; C8-C9-C10-N11 -66°; C16-C17-P18-C19 -159°; C7-C8-O21-C22 -173°; hydrogen bond N6-H···N11 1.84 Å | 0.00
- 2: N6-C7-C8-C9 -36°; C8-C9-C10-N11 -49°; C16-C17-P18-C19 54°; C7-C8-O21-C22 173° | 2.89
- 3: N6-C7-C8-C9 -55°; C8-C9-C10-N11 -144°; C16-C17-P18-C19 -62°; C7-C8-O21-C22 173°; hydrogen bond N6-H···N15 1.84 Å | 3.91
- 4: N6-C7-C8-C9 40°; C8-C9-C10-N11 -74°; C16-C17-P18-C19 39°; C7-C8-O21-C22 -174°; hydrogen bond N6-H···N11 1.93 Å | 4.55
- 5: N6-C7-C8-C9 42°; C8-C9-C10-N11 -71°; C16-C17-P18-C19 -179°; C7-C8-O21-C22 -175°; hydrogen bond N6-H···N11 1.89 Å | 5.12

### C#Cc1nn[nH]c1/C(=C/[C@H]1CNCC[C@H]1Br)[Si](C)(C)C

- 1: N6-C7-C8-C9 57°; C8-C9-C10-C11 110°; C7-C8-Si17-C18 -112°; C9 on C10 equatorial; Br16 on C15 axial | 0.00
- 2: N6-C7-C8-C9 -134°; C8-C9-C10-C11 127°; C7-C8-Si17-C18 -14°; C9 on C10 equatorial; Br16 on C15 axial | 0.63
- 3: N6-C7-C8-C9 -73°; C8-C9-C10-C11 151°; C7-C8-Si17-C18 172°; C9 on C10 equatorial; Br16 on C15 axial | 1.25
- 4: N6-C7-C8-C9 65°; C8-C9-C10-C11 10°; C7-C8-Si17-C18 124°; C9 on C10 equatorial; Br16 on C15 axial | 5.64

### C#Cc1nn[nH]c1/C(=C\[C@H]1CNCC[C@H]1Br)[Si](C)(C)C

- 1: N6-C7-C8-C9 -124°; C8-C9-C10-C11 113°; C7-C8-Si17-C18 -62°; C9 on C10 equatorial; Br16 on C15 axial | 0.00
- 2: N6-C7-C8-C9 74°; C8-C9-C10-C11 119°; C7-C8-Si17-C18 174°; C9 on C10 axial; Br16 on C15 equatorial | 0.17
- 3: N6-C7-C8-C9 -122°; C8-C9-C10-C11 73°; C7-C8-Si17-C18 -178°; C9 on C10 axial; Br16 on C15 equatorial | 1.80
- 4: N6-C7-C8-C9 94°; C8-C9-C10-C11 13°; C7-C8-Si17-C18 -61°; C9 on C10 equatorial; Br16 on C15 axial | 3.10